A relaxed molecule, computed positions (Å). Atoms in the order of the SMILES, hydrogens last

atom x y z
N1 -0.877 2.803 -0.253
C2 -0.110 1.941 -0.305
C3 0.861 0.838 -0.386
N4 0.231 -0.462 -0.501
Cl5 -0.619 -0.703 -1.955
C6 -0.238 -1.045 0.663
O7 0.117 -0.679 1.754
O8 -1.053 -2.075 0.424
H9 1.504 0.988 -1.249
H10 1.464 0.824 0.519
H11 -1.279 -2.433 1.289

Bonds of each atom but hydrogen, with their lengths:
N1: C2 1.155
C2: N1 1.155, C3 1.472
C3: C2 1.472, N4 1.449, H9 1.087, H10 1.088
N4: C3 1.449, Cl5 1.701, C6 1.384
Cl5: N4 1.701
C6: N4 1.384, O7 1.204, O8 1.335
O7: C6 1.204
O8: C6 1.335, H11 0.963

Double bond: C6=O7
Triple bond: N1#C2

SMILES: N#CCN(Cl)C(=O)O